Tautomers, computed (isolated molecules, 298.15 K, ±0.4 kcal/mol)

tautomer A: tautomer B | ΔH (A to B) (kcal/mol) | ΔG (A to B) (kcal/mol) | B at equilibrium (%)
CC(O)=NCC(=O)OO: CC(=O)NCC(=O)OO | -12.6 | -14.2 | >99
CC(=O)NC=C(O)OO: CC(=O)NCC(=O)OO | -19.4 | -20.3 | >99
C=C(O)NCC(=O)OO: CC(=O)NCC(=O)OO | -24.3 | -25.6 | >99
CC(O)=NC=C(O)OO: CC(=O)NCC(=O)OO | -31.4 | -31.5 | >99